## Calculated geometry and vibrations (isolated molecules, Å, at the energy minimum)

### C=COC(F)(F)F, C3H3F3O

10
C=COC(F)(F)F C3H3F3O
C -1.9030 -0.1304 0.4375
F 1.5991 -0.4042 -1.4384
H -2.3034 0.8709 0.4553
O 0.2196 0.7086 -0.0938
H -0.1709 -1.3344 0.1385
C -0.6278 -0.3571 0.1698
F 2.0782 -0.2661 0.6455
C 1.4966 0.3827 -0.3654
F 2.1626 1.4954 -0.5921
H -2.5510 -0.9655 0.6433

Vibrational wavenumbers, cm⁻¹: 32, 110, 198, 409, 435, 441, 604, 621, 700, 701, 860, 887, 954, 1021, 1177, 1209, 1278, 1328, 1357, 1437, 1713, 3182, 3224, 3287
Zero-point energy: 162.5 kJ/mol
Entropy at 298.15 K (vibrations below 60 cm^-1 counted as 60): 343.3 J/(mol K)
Rotational constants (GHz): 5.383, 1.782, 1.741

### CC(C)(C)C1NCCCN1, C8H18N2

28
CC(C)(C)C1NCCCN1 C8H18N2
H -3.1924 -0.0380 0.2744
H -2.2693 1.4983 1.9547
H -0.0467 1.5052 -1.8957
H -1.2932 -2.1170 1.4510
N -0.7254 -1.1996 -0.3177
C -1.7781 -1.6254 0.6031
H -3.3286 -0.7930 1.8667
H 2.9586 1.5555 -0.6353
H 1.6085 -1.7963 -1.2950
H -1.2210 0.2164 2.5781
H 1.5104 1.1121 -2.6389
H 2.3642 1.1262 0.9678
H 2.9660 -0.6913 -1.5756
N -0.7200 0.9880 0.6574
H -2.3934 -2.3742 0.1051
H -0.1284 1.7178 1.0315
C 0.1019 -0.1608 0.2692
H 0.5658 -0.6170 1.1615
H 2.6114 -1.2636 0.0560
H 0.2441 -0.1033 -2.5821
C 1.2419 0.2501 -0.6799
C -1.7044 0.6112 1.6702
C -2.6218 -0.4594 1.1047
H -1.1666 -0.8099 -1.1438
H 1.5033 2.3199 -0.0230
C 2.0563 1.3804 -0.0488
C 2.1603 -0.9521 -0.8879
C 0.6965 0.7198 -2.0279

Vibrational wavenumbers, cm⁻¹: 74, 117, 199, 225, 261, 264, 274, 298, 327, 337, 358, 404, 446, 473, 478, 566, 573, 783, 815, 825, 873, 898, 929, 951, 955, 961, 966, 980, 1031, 1053, 1062, 1100, 1142, 1152, 1171, 1209, 1248, 1252, 1285, 1299, 1314, 1352, 1373, 1379, 1388, 1394, 1399, 1408, 1427, 1477, 1481, 1486, 1492, 1496, 1500, 1504, 1512, 1517, 1526, 1533, 2913, 2934, 3022, 3028, 3029, 3032, 3035, 3081, 3084, 3093, 3095, 3098, 3102, 3104, 3119, 3133, 3498, 3536
Zero-point energy: 684.9 kJ/mol
Entropy at 298.15 K (vibrations below 60 cm^-1 counted as 60): 410.9 J/(mol K)
Rotational constants (GHz): 2.340, 0.934, 0.810

### C=C(C)[SiH2]Cc1ccncc1, C9H13NSi

24
C=C(C)[SiH2]Cc1ccncc1 C9H13NSi
N 1.9496 -1.4389 -2.2725
H -0.3120 2.6403 -0.9937
H -0.6216 0.6947 -2.6968
C 1.8266 0.1289 -0.4520
Si -1.5143 1.2442 0.6319
H -2.0314 2.3370 1.4822
C -0.9181 -0.0549 3.0071
H 0.5267 -1.2276 -3.7401
H -0.7744 -2.3562 1.8177
C 2.4006 -0.9479 -1.1152
C -1.1133 -0.2335 1.6938
H -0.6719 -0.8854 3.6605
H -2.5332 0.8692 -0.3741
C -1.0190 -1.6014 1.0703
H -0.2583 -1.6308 0.2889
H -1.9649 -1.8752 0.6005
H 2.2408 0.4682 0.4879
H 3.2666 -1.4437 -0.6952
H 0.6776 2.3399 0.4335
C 0.8847 -0.8279 -2.7998
C 0.2409 0.2539 -2.2142
H -1.0024 0.9196 3.4716
C 0.0096 1.8699 -0.2899
C 0.7114 0.7578 -1.0022

Vibrational wavenumbers, cm⁻¹: 28, 36, 76, 91, 147, 166, 228, 251, 335, 362, 384, 413, 484, 511, 601, 616, 674, 679, 685, 737, 759, 796, 828, 855, 881, 896, 952, 955, 965, 978, 1003, 1008, 1025, 1068, 1087, 1091, 1132, 1180, 1239, 1253, 1257, 1271, 1368, 1411, 1445, 1446, 1458, 1487, 1501, 1530, 1605, 1645, 1652, 2229, 2241, 3026, 3042, 3095, 3098, 3109, 3113, 3168, 3169, 3186, 3190, 3201
Zero-point energy: 510.8 kJ/mol
Entropy at 298.15 K (vibrations below 60 cm^-1 counted as 60): 449.2 J/(mol K)
Rotational constants (GHz): 1.624, 0.646, 0.568

### CO/C=C/[C@H]1C[C@H]1[C@H]1CO1, C8H12O2

22
CO/C=C/[C@H]1C[C@H]1[C@H]1CO1 C8H12O2
H 0.4441 -2.8701 -1.5134
C -0.5832 1.5287 0.8727
H 1.8217 -1.7735 -1.7550
C 0.8047 1.2583 1.3397
C -0.3948 -0.3235 -0.9377
C -1.6742 0.5361 1.1380
O 0.1936 -1.4444 -2.9938
H 0.2585 0.8704 3.4304
H 0.2292 -0.9439 -0.3106
C 1.0889 0.9387 2.7387
O 1.1122 -0.0815 1.7358
H -2.6540 0.9072 1.3965
C -0.4579 -0.5084 -2.2597
H -0.8514 2.5769 0.9102
C 1.0234 -2.3220 -2.2589
H -1.3776 -0.3861 1.6169
C -1.1762 0.7389 -0.2731
H -1.8292 1.3010 -0.9281
H 1.5957 1.7229 0.7602
H 1.4481 -3.0148 -2.9772
H 2.0541 1.1790 3.1643
H -1.0761 0.1103 -2.8958

Vibrational wavenumbers, cm⁻¹: 63, 74, 82, 138, 199, 229, 269, 299, 329, 345, 429, 529, 594, 632, 741, 834, 842, 844, 883, 915, 962, 972, 983, 1000, 1060, 1072, 1108, 1124, 1135, 1165, 1170, 1178, 1184, 1215, 1236, 1245, 1285, 1305, 1354, 1391, 1423, 1449, 1477, 1498, 1501, 1517, 1528, 1711, 3019, 3085, 3112, 3130, 3143, 3152, 3158, 3161, 3193, 3209, 3209, 3238
Zero-point energy: 492.4 kJ/mol
Entropy at 298.15 K (vibrations below 60 cm^-1 counted as 60): 418.3 J/(mol K)
Rotational constants (GHz): 2.404, 0.737, 0.615